**Tautomeric equilibria, calculated (gas phase, 298.15 K, ±0.4 to 0.8 kcal/mol)**

tautomer A	tautomer B	ΔH (A to B) (kcal/mol)	ΔG (A to B) (kcal/mol)
CNC1NC(C#Cc2ccn[nH]2)CS1	CNC1NC(C#Cc2cc[nH]n2)CS1	0.4	0.4
C=C(O)C1SC1NC	CNC1SC1C(C)=O	-9.2	-10.1
CNC1SC1=C(C)O	CNC1SC1C(C)=O	-14.4	-13.8
C=C(O)c1cc2c(c(OC)c1C=O)C(NC)C2F	CNC1c2c(cc(C(C)=O)c(C=O)c2OC)C1F	-10.7	-11.4